**Calculated heats of reaction (isolated molecules, 298.15 K, ±2 to 4 kJ/mol)**

| reaction | type | reaction enthalpy (kJ/mol) |
| --- | --- | --- |
| CC(=O)C1CC(N(C)C)OC1=O + [H][H] ⇌ CC(O)C1CC(N(C)C)OC1=O | hydrogenation of the C=O bond | -70 |
| CC(=O)C1CC(N(C)C)OC1=O + ClCl ⇌ CN(C)C1CC(C(=O)CCl)C(=O)O1 + Cl | chlorination of a saturated carbon | -104 |
| CC(=O)C1CC(N(C)C)OC1=O + CN ⇌ CN=C(C)C1CC(N(C)C)OC1=O + O | imine formation with methylamine | -4 |
| CC(=O)C1CC(N(C)C)OC1=O + ClCl ⇌ CC(=O)C1C(=O)OC(N(C)C)C1Cl + Cl | chlorination of a saturated carbon | -115 |
| CC(=O)C1CC(N(C)C)OC1=O + O ⇌ CN(C)C1CC(C(C)(O)O)C(=O)O1 | hydration of the carbonyl group | -37 |
| CC(=O)C1CC(N(C)C)OC1=O + C ⇌ CC1CC(N(C)C)OC1=O + CC=O | exchange of groups with methane | 38 |
| CC(=O)C1CC(N(C)C)OC1=O + C#N ⇌ CN(C)C1CC(C(C)(O)C#N)C(=O)O1 | addition of hydrogen cyanide to the carbonyl group | -56 |
| CC(=O)C1CC(N(C)C)OC1=O + NO ⇌ CC(=NO)C1CC(N(C)C)OC1=O + O | oxime formation | -40 |
| NCc1cc2ccccc2[nH]1 + ClCl ⇌ NCc1[nH]c2ccccc2c1Cl + Cl | chlorination of the aromatic ring | -119 |
| NCc1cc2ccccc2[nH]1 + ClCl ⇌ NC(Cl)c1cc2ccccc2[nH]1 + Cl | chlorination of a saturated carbon | -142 |
| NCc1cc2ccccc2[nH]1 + ClCl ⇌ NCc1cc2cc(Cl)ccc2[nH]1 + Cl | chlorination of the aromatic ring | -124 |
| NCc1cc2ccccc2[nH]1 + O[N+](=O)[O-] ⇌ NCc1cc2c([N+](=O)[O-])cccc2[nH]1 + O | nitration of the aromatic ring with nitric acid | -135 |
| NCc1cc2ccccc2[nH]1 + C ⇌ CN + Cc1cc2ccccc2[nH]1 | exchange of groups with methane | 23 |
| NCc1cc2ccccc2[nH]1 + O[N+](=O)[O-] ⇌ NCc1cc2cccc([N+](=O)[O-])c2[nH]1 + O | nitration of the aromatic ring with nitric acid | -142 |
| COC1(C(N)=O)CCC(N)(F)CC(OC(F)(F)F)O1 + O ⇌ COC1(C(=O)O)CCC(N)(F)CC(OC(F)(F)F)O1 + N | hydrolysis of the C(=O)-N bond | 31 |
| COC1(C(N)=O)CCC(N)(F)CC(OC(F)(F)F)O1 + ClCl ⇌ COC1(C(N)=O)CC(Cl)C(N)(F)CC(OC(F)(F)F)O1 + Cl | chlorination of a saturated carbon | -104 |
| COC1(C(N)=O)CCC(N)(F)CC(OC(F)(F)F)O1 + C ⇌ COC1(C)CCC(N)(F)CC(OC(F)(F)F)O1 + NC=O | exchange of groups with methane | 26 |
| COC1(C(N)=O)CCC(N)(F)CC(OC(F)(F)F)O1 + ClCl ⇌ COC1(C(N)=O)CCC(N)(F)CC(Cl)(OC(F)(F)F)O1 + Cl | chlorination of a saturated carbon | -92 |
| C#Cc1cnsn1 + [H][H] ⇌ C=Cc1cnsn1 | hydrogenation of the C#C bond to C=C | -184 |
| C#Cc1cnsn1 + C ⇌ C#C + Cc1cnsn1 | exchange of groups with methane | 17 |
| C#Cc1cnsn1 + O[N+](=O)[O-] ⇌ C#Cc1nsnc1[N+](=O)[O-] + O | nitration of the aromatic ring with nitric acid | -83 |
| C#Cc1cnsn1 + ClCl ⇌ C#Cc1nsnc1Cl + Cl | chlorination of the aromatic ring | -112 |
| CC(=O)NCC=CCO + O ⇌ CC(=O)NCCC(O)CO | addition of water to the C=C bond | -50 |
| CC(=O)NCC=CCO + C ⇌ C=CCO + CCNC(C)=O | exchange of groups with methane | 27 |
| CC(=O)NCC=CCO + Cl ⇌ CC(=O)NCC(Cl)CCO | addition of hydrogen chloride to the C=C bond | -69 |
| CC(=O)NCC=CCO ⇌ CC(=O)NCC=CC=O + [H][H] | loss of hydrogen from the alcohol | 67 |
| CC(=O)NCC=CCO + C=CC=C ⇌ CC(=O)NCC1CC=CCC1CO | Diels-Alder reaction with 1,3-butadiene | -168 |
| CC(=O)NCC=CCO + Br ⇌ CC(=O)NCCC(Br)CO | addition of hydrogen bromide to the C=C bond | -75 |
| CC(=O)NCC=CCO + Br ⇌ CC(=O)NCC(Br)CCO | addition of hydrogen bromide to the C=C bond | -77 |
| CC(=O)NCC=CCO + O ⇌ CC(=O)NCC(O)CCO | addition of water to the C=C bond | -58 |
| COCOC(O)c1ncn[nH]1 + ClCl ⇌ COCOC(O)c1nc(Cl)n[nH]1 + Cl | chlorination of the aromatic ring | -114 |
| COCOC(O)c1ncn[nH]1 + C ⇌ COCOCO + Cc1ncn[nH]1 | exchange of groups with methane | 17 |
| COCOC(O)c1ncn[nH]1 + ClCl ⇌ COCOC(O)(Cl)c1ncn[nH]1 + Cl | chlorination of a saturated carbon | -130 |
| COCOC(O)c1ncn[nH]1 + ClCl ⇌ COC(Cl)OC(O)c1ncn[nH]1 + Cl | chlorination of a saturated carbon | -139 |
| COCOC(O)c1ncn[nH]1 ⇌ COCOC(=O)c1ncn[nH]1 + [H][H] | loss of hydrogen from the alcohol | 22 |
| COCOC(O)c1ncn[nH]1 + O[N+](=O)[O-] ⇌ COCOC(O)c1nc([N+](=O)[O-])n[nH]1 + O | nitration of the aromatic ring with nitric acid | -92 |